Calculated tautomeric equilibria (isolated molecules, 298.15 K, ±2 kJ/mol):

| tautomer A | tautomer B | ΔH (A to B) (kJ/mol) | ΔG (A to B) (kJ/mol) |
| --- | --- | --- | --- |
| CS(=O)(=O)COC(O)=NCCN | CS(=O)(=O)COC(=O)NCCN | -84 | -84 |
| CS(=O)(=O)COC(O)=NCCO | CS(=O)(=O)COC(=O)NCCO | -83 | -82 |
| CS(=O)(=O)COC(O)=NCF | CS(=O)(=O)COC(=O)NCF | -81 | -81 |